Conformers of O=C(O)c1cc(CO)cc(CO)c1, calculated (isolated molecules, atoms numbered as in the SMILES, hydrogens last, ±0.4 kJ/mol):

conformer: shape | energy above the lowest (kJ/mol)
1: O1-C2-O3-H14 0°; O1-C2-C4-C5 0°; C5-C6-C7-O8 138°; C6-C7-O8-H18 -62°; C9-C10-C11-O12 -136° | 0.00
2: O1-C2-O3-H14 0°; O1-C2-C4-C5 0°; C5-C6-C7-O8 179°; C6-C7-O8-H18 179°; C9-C10-C11-O12 143° | 2.22
3: O1-C2-O3-H14 0°; O1-C2-C4-C5 -180°; C5-C6-C7-O8 15°; C6-C7-O8-H18 -176°; C9-C10-C11-O12 40° | 2.78
4: O1-C2-O3-H14 0°; O1-C2-C4-C5 -1°; C5-C6-C7-O8 -180°; C6-C7-O8-H18 180°; C9-C10-C11-O12 -179° | 5.00
5: O1-C2-O3-H14 0°; O1-C2-C4-C5 -2°; C5-C6-C7-O8 6°; C6-C7-O8-H18 -178°; C9-C10-C11-O12 -4° | 6.52